Calculated electron affinities of radicals (isolated molecules, 298.15 K, from a machine-learned potential, ±0.5 kcal/mol)

| radical | anion | electron affinity (kcal/mol) |
| --- | --- | --- |
| [NH]C1CCCSCC1 | [NH-]C1CCCSCC1 | 25.9 |